Conformers of C=Cc1nncc2c1[C@H](P(C)C)[C@@](S)(C=C)CC2, computed (isolated molecules, atoms numbered as in the SMILES, hydrogens last, ±0.1 kcal/mol)

{"conformer": "1", "shape": "C1-C2-C3-N4 5°; C8-C9-P10-C11 26°; C9-C13-S14-H30 77°; C9-C13-C15-C16 -6°", "relative_energy_kcal_per_mol": 0.00}
{"conformer": "2", "shape": "C1-C2-C3-N4 -7°; C8-C9-P10-C11 -15°; C9-C13-S14-H30 -66°; C9-C13-C15-C16 -12°", "relative_energy_kcal_per_mol": 0.62}
{"conformer": "3", "shape": "C1-C2-C3-N4 2°; C8-C9-P10-C11 25°; C9-C13-S14-H30 79°; C9-C13-C15-C16 142°", "relative_energy_kcal_per_mol": 1.83}
{"conformer": "4", "shape": "C1-C2-C3-N4 0°; C8-C9-P10-C11 157°; C9-C13-S14-H30 66°; C9-C13-C15-C16 -4°", "relative_energy_kcal_per_mol": 5.79}
{"conformer": "5", "shape": "C1-C2-C3-N4 -9°; C8-C9-P10-C11 -43°; C9-C13-S14-H30 -174°; C9-C13-C15-C16 125°", "relative_energy_kcal_per_mol": 5.95}